Computed positions (Å) and forces (eV/Å, ±0.009), one bond to hydrogen stretched or pressed. Atoms in the order of the SMILES, hydrogens last

molecule           bond    relaxed length (Å)  length (Å)  force on H, away from its neighbour (eV/Å)  energy above the relaxed shape (eV)
CN(C)CC(N)N        N6–H17  1.02                1.12        -3.19                                       0.18
CSCN(C)/C=C/B(O)O  C3–H15  1.09                1.00        3.69                                        0.15
C#CC/C(O)=C/C=O    C3–H11  1.10                0.96        6.27                                        0.36

CN(C)CC(N)N:

atom  x (Å)  y (Å)  z (Å)  Fx (eV/Å)  Fy (eV/Å)  Fz (eV/Å)
C1    -0.57  2.19   0.58   0.02       -0.02      -0.01
N2    -0.26  0.78   0.67   -0.01      0.01       0.00
C3    0.79   0.57   1.65   0.01       0.00       0.01
C4    0.13   0.27   -0.64  0.00       0.03       -0.02
C5    0.15   -1.25  -0.70  -0.17      -0.01      -0.09
N6    0.49   -1.65  -2.05  -2.23      0.63       -1.79
N7    -1.17  -1.73  -0.29  0.02       0.02       0.01
H8    0.29   2.79   0.25   0.00       0.00       0.00
H9    -0.89  2.56   1.55   -0.01      0.01       0.02
H10   -1.39  2.34   -0.13  -0.01      0.00       -0.01
H11   0.99   -0.49  1.78   0.00       0.00       0.00
H12   0.48   0.98   2.61   0.00       -0.01      -0.01
H13   1.74   1.06   1.36   -0.01      0.00       0.00
H14   1.12   0.64   -0.95  -0.01      0.00       0.00
H15   -0.60  0.61   -1.37  0.01       -0.01      0.01
H16   0.95   -1.64  -0.06  0.03       -0.02      -0.02
H17   -0.40  -1.47  -2.70  2.48       -0.58      1.93
H18   0.69   -2.64  -2.09  -0.12      -0.05      -0.06
H19   -1.15  -2.71  -0.05  0.00       0.00       0.00
H20   -1.47  -1.20  0.52   -0.01      0.00       0.02

CSCN(C)/C=C/B(O)O:

atom  x (Å)  y (Å)  z (Å)  Fx (eV/Å)  Fy (eV/Å)  Fz (eV/Å)
C1    -2.70  0.09   -0.34  -0.01      0.00       0.01
S2    -2.49  -1.66  -0.68  -0.05      -0.02      -0.06
C3    -1.01  -1.97  0.34   0.77       -0.90      -3.30
N4    0.18   -1.29  -0.08  0.06       -0.01      -0.06
C5    0.72   -1.62  -1.37  0.03       -0.01      -0.01
C6    0.50   -0.09  0.49   -0.04      -0.05      0.00
C7    1.38   0.83   0.03   0.02       0.02       0.00
B8    1.64   2.10   0.85   -0.02      -0.01      0.01
O9    0.96   2.31   2.02   0.01       0.02       0.00
O10   2.53   3.08   0.47   0.00       0.00       0.00
H11   -3.58  0.42   -0.90  0.01       -0.01      0.01
H12   -2.87  0.26   0.72   0.00       0.01       0.00
H13   -1.84  0.66   -0.67  0.01       0.01       0.00
H14   -0.86  -3.05  0.29   0.00       -0.01      -0.06
H15   -1.21  -1.72  1.29   -0.76      0.95       3.48
H16   1.81   -1.55  -1.34  -0.02      0.00       0.00
H17   0.45   -2.65  -1.62  0.00       0.02       0.00
H18   0.35   -0.96  -2.16  0.00       0.00       -0.01
H19   -0.02  0.10   1.42   0.00       0.00       0.00
H20   1.88   0.65   -0.91  0.00       0.00       0.00
H21   1.22   3.14   2.43   0.00       -0.02      -0.01
H22   2.98   2.88   -0.35  0.00       0.00       0.00

C#CC/C(O)=C/C=O:

atom  x (Å)  y (Å)  z (Å)  Fx (eV/Å)  Fy (eV/Å)  Fz (eV/Å)
C1    -2.62  1.33   0.69   0.02       0.00       -0.01
C2    -1.56  1.35   0.11   -0.10      -0.07      0.00
C3    -0.29  1.37   -0.59  -3.17      -4.73      -1.73
C4    0.56   0.15   -0.38  -0.06      -0.12      -0.05
O5    1.71   0.23   -1.04  0.00       0.03       -0.01
C6    0.23   -0.92  0.38   -0.03      -0.02      0.04
C7    1.14   -2.03  0.49   0.00       0.01       0.00
O8    2.23   -2.08  -0.07  0.01       0.00       -0.01
H9    -3.55  1.32   1.19   0.00       0.01       0.01
H10   -0.45  1.47   -1.66  -0.05      -0.09      -0.02
H11   0.23   2.13   -0.32  3.36       4.99       1.77
H12   2.20   -0.61  -0.84  0.01       0.00       0.01
H13   -0.72  -0.94  0.89   0.02       0.00       -0.02
H14   0.82   -2.88  1.11   0.00       -0.01      0.01